Computed geometry (gas phase, Å, at the energy minimum)

34
C10H11ClFN3O7S
O -0.53 2.86 4.53
C -0.66 -0.47 2.02
C -0.09 -0.17 -2.03
O 1.07 0.74 4.71
H 2.85 -1.24 -6.61
H -1.67 1.78 5.78
N -0.02 0.63 5.23
H 1.82 -0.43 -0.28
H -2.74 1.73 3.52
C 0.13 -1.33 -4.17
C -1.10 1.66 4.86
O 2.09 -1.33 -6.03
H -1.61 -1.43 -2.91
C 0.13 -0.14 0.97
H -0.62 0.63 -1.51
O -0.38 -0.26 5.98
C 0.90 -0.95 -0.01
Cl -1.01 -2.02 2.62
H -0.22 -1.40 -5.20
C -1.12 0.77 2.54
C -0.87 -0.70 -3.23
F 0.43 -2.62 -3.77
O 0.16 1.20 0.85
H 1.15 -1.91 0.45
S 1.39 0.57 -2.75
H -0.18 2.81 3.63
N -0.64 1.77 1.84
O 3.28 0.23 -4.91
H -2.38 0.10 4.12
N 1.29 -0.50 -4.10
C 2.31 -0.48 -5.01
C -1.94 1.03 3.76
H -1.36 0.13 -3.73
O 0.15 -1.26 -1.17
SMILES: O=C(O)N1S[C@H](OCc2onc(C[C@H](O)[N+](=O)[O-])c2Cl)C[C@@H]1F

34
C10H11ClFN3O7S
C -0.33 2.04 -0.30
C 0.73 1.88 0.53
O -1.34 -2.56 2.33
H 3.52 1.98 0.93
H -2.23 2.71 -0.93
O 0.10 2.00 -1.57
C 1.85 1.71 -0.34
H 2.11 -0.83 1.01
C -0.68 -1.92 1.35
C -1.79 2.18 -0.08
H -3.70 -1.50 -1.68
C -2.42 0.06 -0.98
S -0.88 -0.90 -1.11
O 4.17 -0.43 -2.06
F -3.14 -3.33 -0.32
H -4.36 -0.59 -0.31
C 3.66 0.01 0.17
O 0.43 -1.48 1.48
C -3.46 -1.02 -0.74
Cl 0.73 1.89 2.23
N 3.39 -0.69 -1.16
O 2.42 -1.42 -1.23
H 4.73 -0.07 0.31
N 1.47 1.78 -1.59
C -2.85 -2.08 0.18
C 3.28 1.48 -0.01
O -2.46 0.94 0.12
H -1.97 2.75 0.83
N -1.43 -1.86 0.20
H -3.23 -2.05 1.20
O 3.04 -0.64 1.20
H 3.90 1.90 -0.80
H -2.56 0.60 -1.93
H -0.72 -2.58 3.08
SMILES: O=C(O)N1S[C@H](OCc2onc(C[C@@H](O)[N+](=O)[O-])c2Cl)C[C@H]1F

34
C10H11ClFN3O7S
H -0.78 0.09 -0.88
H 0.59 -3.32 3.17
H -0.38 -0.25 4.84
H -1.75 -1.84 3.57
C 0.12 -0.86 4.09
C -0.11 0.38 -4.19
O -0.12 1.37 1.28
H 2.71 0.96 -0.33
O 1.19 0.32 -1.47
C 1.63 1.12 -0.38
H 1.43 2.17 -0.58
C -0.73 -2.10 3.82
H -1.46 4.32 -5.11
H -1.52 -0.70 -3.01
N -0.56 0.86 2.50
C -0.84 2.59 -4.87
C -0.46 -0.45 -2.97
O -0.79 2.34 -6.05
O -1.66 -2.50 5.93
O -1.25 3.76 -4.35
S -0.78 2.05 -2.20
H 1.09 -1.17 4.47
H 0.13 -1.37 -2.94
F 1.26 0.33 -4.41
O -0.23 -2.93 2.84
C 0.30 -0.07 2.84
C 1.32 -0.19 1.86
Cl 2.65 -1.25 1.89
O 0.05 -3.70 5.33
N -0.51 1.71 -3.88
C -0.18 0.40 -1.74
N -0.80 -2.85 5.14
C 1.01 0.73 0.91
H -0.58 0.06 -5.11
SMILES: O=C(O)N1S[C@H](OCc2onc(C[C@@H](O)[N+](=O)[O-])c2Cl)C[C@@H]1F

25
C7H16N2
H -0.79 0.24 2.08
H 1.38 0.92 1.16
H -0.91 2.16 0.73
C -0.58 0.07 1.01
H 0.13 -2.66 1.14
C -0.88 -2.33 1.37
H -2.22 -1.03 0.59
N -1.22 -1.17 0.56
C 1.63 0.69 -1.49
H -1.34 2.12 -1.70
H 0.68 -1.16 -0.92
C -1.18 1.23 0.23
N 0.67 1.77 -1.30
H -0.94 -2.14 2.45
C -0.73 1.35 -1.22
H 0.79 2.44 -2.04
H -0.92 0.41 -1.76
C 0.95 -0.04 0.88
H 1.61 0.28 -2.51
H 2.62 1.12 -1.33
H 1.30 -0.77 1.62
H -1.56 -3.15 1.12
H 2.36 -1.01 -0.43
C 1.42 -0.47 -0.51
H -2.27 1.15 0.27
SMILES: CN[C@H]1CCCNCC1

19
C4H10N2O2S
H -1.02 1.00 2.16
H -1.00 0.29 -0.65
S 1.15 0.08 1.60
N -0.18 -0.28 -0.85
O -1.99 -1.08 1.11
C 0.28 -0.95 0.32
C -0.89 -1.58 1.02
N 0.16 1.06 -2.72
H 0.77 1.71 -3.20
H 1.02 -1.71 0.07
H -1.36 -3.06 2.06
H -0.22 1.94 0.88
H -0.11 0.34 -3.38
H 1.25 1.29 -0.98
H 0.34 2.07 2.55
O -0.57 -2.76 1.58
H 1.63 -0.22 -1.81
C -0.07 1.39 1.81
C 0.82 0.48 -1.57
SMILES: CS[C@H](NCN)C(=O)O

22
C10H11N
H 0.43 -0.52 1.71
H 0.77 1.64 -1.96
C -0.03 -0.01 0.87
H 1.31 -2.20 0.38
H -3.80 1.94 -0.74
C -2.03 0.85 -0.20
N 3.15 -3.00 0.92
H 4.02 -0.72 0.17
H -3.98 0.19 -0.79
H 2.62 -3.85 1.08
H 2.80 1.20 -0.48
C -3.52 1.01 -0.24
C -1.41 0.16 0.85
C 0.78 0.49 -0.15
C 2.24 0.33 -0.16
C -1.22 1.38 -1.20
H -1.67 1.94 -2.01
H -2.01 -0.23 1.66
C 2.38 -2.06 0.52
H -3.94 1.01 0.76
C 0.16 1.21 -1.17
C 2.94 -0.76 0.18
SMILES: Cc1ccc(/C=C\C=N)cc1